## Dissociation curves of NC(=O)/C=C/O and C#N, O···H, computed (isolated molecules, molecules kept rigid in the shapes that they have in contact, zero with the same shapes far apart, from a machine-learned potential, ±0.4 kJ/mol)

distance (Å): energy (kJ/mol)
1.54: -14
1.74: -29
1.94: -33
2.14: -31
2.34: -27
2.64: -22
2.94: -17
3.44: -11
3.94: -8
4.94: -4
5.94: -3
7.94: -1